# Calculated geometry (gas phase, Å, at the energy minimum)

## C[SiH2]OCC(C)(C)C, C6H16OSi

24
C6H16OSi
C -3.77 0.48 -0.09
Si -2.41 -0.15 1.00
O -1.00 0.03 0.18
C 0.24 -0.35 0.75
C 1.38 -0.07 -0.21
C 1.44 1.42 -0.52
C 1.18 -0.86 -1.50
C 2.68 -0.51 0.46
H -4.73 0.39 0.40
H -3.61 1.53 -0.34
H -3.81 -0.08 -1.02
H -2.62 -1.57 1.34
H -2.35 0.61 2.27
H 0.40 0.20 1.68
H 0.22 -1.42 0.99
H 1.60 2.00 0.40
H 0.51 1.76 -0.98
H 2.27 1.64 -1.20
H 0.24 -0.57 -1.99
H 2.00 -0.67 -2.20
H 1.14 -1.93 -1.30
H 3.53 -0.33 -0.19
H 2.84 0.03 1.39
H 2.65 -1.58 0.69

Rotational constants (GHz): 3.497, 0.760, 0.735

## c1ccc2cc(NC[C@H]3CC[C@H]4CCC[C@H]4SC3)ncc2c1, C19H24N2S

46
C19H24N2S
C -6.14 -3.03 -0.12
C -4.97 -3.79 0.12
C -3.73 -3.29 -0.18
C -3.60 -2.00 -0.75
C -2.35 -1.43 -1.09
C -2.32 -0.16 -1.65
N -1.17 0.47 -2.04
C 0.14 0.03 -1.63
C 0.45 0.19 -0.14
C 1.75 -0.55 0.17
C 2.37 -0.24 1.54
C 3.40 0.89 1.58
C 4.62 0.73 0.68
C 5.37 2.05 0.89
C 4.27 3.11 1.12
C 2.95 2.33 1.29
S 1.98 2.55 -0.23
C 0.47 1.67 0.25
N -3.45 0.57 -1.88
C -4.61 0.03 -1.58
C -4.77 -1.25 -1.00
C -6.04 -1.78 -0.68
H -7.11 -3.44 0.12
H -5.06 -4.77 0.56
H -2.84 -3.88 0.01
H -1.44 -1.98 -0.90
H -1.31 1.42 -2.31
H 0.27 -1.02 -1.92
H 0.87 0.60 -2.21
H -0.37 -0.27 0.42
H 1.54 -1.62 0.11
H 2.47 -0.34 -0.62
H 2.88 -1.13 1.89
H 1.58 -0.05 2.27
H 3.77 0.92 2.62
H 5.21 -0.15 0.93
H 4.30 0.65 -0.36
H 6.00 1.97 1.78
H 6.02 2.30 0.05
H 4.20 3.81 0.29
H 4.48 3.70 2.01
H 2.34 2.73 2.11
H -0.37 2.19 -0.21
H 0.36 1.79 1.33
H -5.49 0.64 -1.78
H -6.92 -1.19 -0.88

Rotational constants (GHz): 0.762, 0.101, 0.094

## c1ccc2cc(NC[C@H]3CC[C@@H]4CCC[C@H]4SC3)ncc2c1, C19H24N2S

46
C19H24N2S
C 2.68 2.76 6.36
C 3.16 3.40 5.20
C 2.92 2.89 3.95
C 2.17 1.69 3.81
C 1.88 1.11 2.56
C 1.16 -0.07 2.52
N 0.88 -0.75 1.35
C 1.01 -0.11 0.07
C 0.64 -1.05 -1.08
C -0.78 -1.60 -0.90
C -1.44 -2.24 -2.13
C -2.23 -1.24 -2.97
C -3.15 -1.86 -4.03
C -3.53 -0.68 -4.95
C -2.49 0.43 -4.66
C -1.42 -0.28 -3.83
S -0.35 0.87 -2.93
C 0.90 -0.33 -2.40
N 0.68 -0.68 3.64
C 0.94 -0.13 4.80
C 1.69 1.05 4.97
C 1.95 1.60 6.25
H 2.89 3.18 7.34
H 3.74 4.31 5.30
H 3.29 3.38 3.07
H 2.23 1.58 1.65
H 0.12 -1.40 1.47
H 0.38 0.79 0.00
H 2.04 0.21 -0.06
H 1.34 -1.89 -1.05
H -1.42 -0.80 -0.54
H -0.74 -2.35 -0.11
H -0.70 -2.75 -2.76
H -2.13 -3.01 -1.79
H -2.84 -0.64 -2.30
H -4.01 -2.36 -3.59
H -2.59 -2.62 -4.59
H -4.53 -0.33 -4.73
H -3.51 -0.98 -6.00
H -2.93 1.23 -4.07
H -2.07 0.87 -5.57
H -0.77 -0.86 -4.49
H 1.84 0.22 -2.34
H 1.01 -1.04 -3.22
H 0.54 -0.64 5.67
H 1.57 1.10 7.13

Rotational constants (GHz): 0.774, 0.088, 0.084

## OCCO[C@H](F)n1nnc(Br)n1, C4H6BrFN4O2

18
C4H6BrFN4O2
O -0.91 0.87 -1.57
C -1.85 -0.13 -1.22
C -1.47 -0.82 0.07
O -0.25 -1.54 -0.18
C 0.74 -1.38 0.73
F 0.35 -1.72 1.98
N 1.19 0.02 0.82
N 0.82 0.88 1.75
N 1.34 2.03 1.41
C 2.00 1.80 0.25
Br 2.93 3.10 -0.66
N 1.93 0.54 -0.15
H -0.08 0.43 -1.78
H -1.96 -0.87 -2.01
H -2.80 0.38 -1.09
H -2.23 -1.54 0.37
H -1.33 -0.09 0.86
H 1.59 -1.97 0.42

Rotational constants (GHz): 1.278, 0.376, 0.321

## C=C(CO/C=C\[SiH3])[Si](C)(C)C, C8H18OSi2

29
C8H18OSi2
C -2.28 1.53 0.70
C -1.28 0.65 0.75
C -0.16 0.88 1.73
O 1.13 0.74 1.12
C 1.50 1.78 0.33
C 2.67 1.76 -0.32
Si 3.85 0.34 -0.20
Si -1.23 -0.89 -0.33
C -0.52 -2.28 0.69
C -2.97 -1.30 -0.86
C -0.17 -0.59 -1.84
H -2.29 2.42 1.32
H -3.13 1.39 0.05
H -0.23 1.86 2.21
H -0.17 0.12 2.51
H 0.78 2.59 0.27
H 2.89 2.63 -0.92
H 5.05 0.64 -1.01
H 3.24 -0.90 -0.70
H 4.27 0.11 1.20
H 0.50 -2.05 1.00
H -1.12 -2.47 1.58
H -0.49 -3.21 0.11
H -3.62 -1.46 -0.00
H -2.97 -2.21 -1.46
H -3.41 -0.51 -1.48
H 0.85 -0.34 -1.56
H -0.57 0.23 -2.44
H -0.14 -1.49 -2.46

Rotational constants (GHz): 1.244, 0.475, 0.415

## C=C[C@H](O)OC/C=C\CO, C7H12O3

22
C7H12O3
C -0.03 0.21 -2.58
C -0.43 -0.91 -1.98
C -1.35 -0.97 -0.80
O -1.62 0.34 -0.36
O -0.85 -1.79 0.23
C 0.43 -1.41 0.75
C 0.30 -0.52 1.95
C 0.68 0.76 2.02
C 1.27 1.57 0.91
O 0.28 2.44 0.36
H 0.63 0.16 -3.44
H -0.34 1.18 -2.24
H -0.10 -1.88 -2.34
H -2.28 -1.47 -1.08
H -2.19 0.27 0.41
H 1.04 -0.96 -0.03
H 0.91 -2.35 1.04
H -0.18 -0.97 2.81
H 0.49 1.30 2.94
H 1.69 0.94 0.13
H 2.06 2.21 1.28
H -0.42 1.87 0.03

Rotational constants (GHz): 1.654, 1.130, 0.841